# Bonds broken and formed, calculated (isolated molecules, 298.15 K, bond dissociation enthalpies in kJ/mol, from a machine-learned potential, ±3 kJ/mol)

C1CCC2(OC3CCSC3)CCCOCC2C1 + hydrogen ([H][H]) -> C1CCC2COCCCC2C1 + OC1CCSC1
Broken: C-O in C1CCC2(OC3CCSC3)CCCOCC2C1 351, H-H in hydrogen ([H][H]) 435
Formed: C-H in C1CCC2COCCCC2C1 402, O-H in OC1CCSC1 450
ΔH = 786 - 852 = -66 kJ/mol